## Proton affinities (calculated, gas phase, 298.15 K, machine-learned potential, ±2 kJ/mol)

### CC(=O)NCC(=O)C=C(O)c1ccco1

ion formed	atom	proton affinity (kJ/mol)
CC(=[OH+])NCC(=O)C=C(O)c1ccco1	O	939.9
CC(=O)NCC(=[OH+])C=C(O)c1ccco1	O	902.6

### C=CCC(C)CO

ion formed	atom	proton affinity (kJ/mol)
C=CCC(C)C[OH2+]	O	828.4

### CN(C=O)C[Si](C)(C)C

ion formed	atom	proton affinity (kJ/mol)
CN(C=[OH+])C[Si](C)(C)C	O	914.7